# Conformers of C=CCC(=O)/C=C/[C@H](N)O, computed (isolated molecules, atoms numbered as in the SMILES, hydrogens last, from a machine-learned potential, ±0.4 kJ/mol)

{"conformer": "1", "shape": "C1-C2-C3-C4 -128°; C2-C3-C4-O5 -5°; C3-C4-C6-C7 2°; C6-C7-C8-N9 118°; C7-C8-N9-H19 -64°", "delta_e_kj_per_mol": 0.0}
{"conformer": "2", "shape": "C1-C2-C3-C4 -127°; C2-C3-C4-O5 -4°; C3-C4-C6-C7 1°; C6-C7-C8-N9 -127°; C7-C8-N9-H19 179°", "delta_e_kj_per_mol": 1.4}
{"conformer": "3", "shape": "C1-C2-C3-C4 -123°; C2-C3-C4-O5 -93°; C3-C4-C6-C7 -1°; C6-C7-C8-N9 -17°; C7-C8-N9-H19 -42°", "delta_e_kj_per_mol": 2.4}
{"conformer": "4", "shape": "C1-C2-C3-C4 -129°; C2-C3-C4-O5 -5°; C3-C4-C6-C7 174°; C6-C7-C8-N9 -115°; C7-C8-N9-H19 73°", "delta_e_kj_per_mol": 3.0}
{"conformer": "5", "shape": "C1-C2-C3-C4 -119°; C2-C3-C4-O5 -112°; C3-C4-C6-C7 -176°; C6-C7-C8-N9 -125°; C7-C8-N9-H19 -179°", "delta_e_kj_per_mol": 3.0}